## Calculated enthalpies of isomers (isolated molecules, 298.15 K)

### C9H10ClFN2O (±0.6 kcal/mol)

isomer,ΔH relative to the lowest isomer listed (kcal/mol)
CN/C(C)=C/c1cnc(Cl)c(O)c1F,26.4
N[C@@H](C(=O)NCF)c1ccc(Cl)cc1,0.0

### C8H12O3 (±0.2 kcal/mol)

isomer,ΔH relative to the lowest isomer listed (kcal/mol)
O=C(O)C[C@@H](O)/C=C/C1CC1,0.2
O=C(O)C[C@@H](O)/C=C\C1CC1,0.0

### C13H17NO2 (±0.3 kcal/mol)

isomer,ΔH relative to the lowest isomer listed (kcal/mol)
CC(C)(C)CC(=O)/N=C\Oc1ccccc1,2.0
CC(C)(C)CC(=O)/N=C/Oc1ccccc1,0.0